**Computed proton affinity by substituent (gas phase, 298.15 K, ±0.5 kcal/mol)**

substituent,molecule,product,proton affinity (kcal/mol)
cyano,N#CCCC(C#N)C(=O)O,N#CCCC(C#N)C(O)=[OH+],184.4
methylsulfonyl,CS(=O)(=O)C(CCC#N)C(=O)O,CS(=O)(=O)C(CCC#N)C(O)=[OH+],192.3
H,N#CCCCC(=O)O,N#CCCCC(O)=[OH+],195.0
carboxy,N#CCCC(C(=O)O)C(=O)O,N#CCCC(C(=O)O)C(O)=[OH+],196.4
2-hydroxyethyl,N#CCCC(CCO)C(=O)O,N#CCCC(CCO)C(O)=[OH+],208.9